**Isomers of C10H18O3, calculated (isolated molecules, 298.15 K, machine-learned potential, ±0.2 kcal/mol)**

isomer,ΔH relative to the lowest isomer listed (kcal/mol)
CC[C@@H]1CC[C@@H](C(=O)O)C[C@@H]1CO,1.3
CC[C@@H]1CC[C@H](C(=O)O)C[C@@H]1CO,0.9
CC[C@@H]1CC[C@@H](C(=O)O)C[C@H]1CO,0.0
CC[C@@H]1CC[C@H](C(=O)O)C[C@H]1CO,0.8